# Calculated vibrations (isolated molecules, harmonic)

## C=C[C@@H](N/C=C\NC(C)=O)c1cccs1, C11H14N2OS

Frequencies (harmonic, cm-1): 26, 32, 46, 59, 69, 83, 101, 145, 184, 197, 234, 249, 310, 345, 364, 415, 478, 497, 522, 530, 590, 609, 628, 649, 659, 698, 708, 745, 774, 782, 829, 850, 875, 914, 924, 930, 938, 942, 1016, 1018, 1056, 1059, 1068, 1098, 1124, 1176, 1192, 1224, 1245, 1284, 1304, 1313, 1322, 1336, 1398, 1408, 1420, 1457, 1479, 1481, 1497, 1529, 1564, 1581, 1690, 1728, 1730, 2976, 3056, 3135, 3142, 3155, 3160, 3186, 3207, 3221, 3223, 3237, 3252, 3430, 3643
Zero-point energy: 614.6 kJ/mol
Entropy at 298.15 K (vibrations below 60 cm^-1 counted as 60): 533.7 J/(mol K)
Rotational constants (GHz): 0.746, 0.346, 0.262

## C=C(CO/C=C/C(F)(F)F)OC(C)=O, C8H9F3O3

Frequencies (harmonic, cm-1): 30, 44, 48, 62, 87, 97, 119, 162, 196, 232, 271, 312, 359, 402, 427, 432, 477, 504, 550, 589, 595, 602, 662, 716, 745, 851, 872, 904, 909, 921, 981, 989, 1005, 1044, 1068, 1073, 1142, 1170, 1225, 1259, 1269, 1308, 1310, 1368, 1385, 1412, 1419, 1424, 1480, 1487, 1505, 1721, 1738, 1810, 3053, 3069, 3108, 3144, 3180, 3186, 3211, 3228, 3281
Zero-point energy: 438.0 kJ/mol
Entropy at 298.15 K (vibrations below 60 cm^-1 counted as 60): 508.1 J/(mol K)
Rotational constants (GHz): 1.110, 0.360, 0.310

## O=COCC1CCC1, C6H10O2

Frequencies (harmonic, cm-1): 44, 88, 117, 181, 252, 340, 392, 419, 625, 753, 786, 832, 904, 920, 939, 961, 977, 994, 1045, 1085, 1144, 1190, 1208, 1226, 1240, 1260, 1262, 1277, 1284, 1305, 1365, 1403, 1431, 1484, 1491, 1511, 1521, 1783, 3053, 3056, 3057, 3070, 3072, 3074, 3106, 3120, 3126, 3138
Zero-point energy: 406.2 kJ/mol
Entropy at 298.15 K (vibrations below 60 cm^-1 counted as 60): 374.1 J/(mol K)
Rotational constants (GHz): 6.624, 0.947, 0.882

## O/N=C/c1ccc(SC2CCCCC2)c(/C=C\OC(F)(F)F)c1, C16H18F3NO2S

Frequencies (harmonic, cm-1): 5, 22, 25, 26, 44, 46, 74, 90, 110, 121, 143, 173, 185, 202, 219, 233, 242, 313, 316, 340, 348, 400, 402, 415, 429, 436, 440, 445, 454, 499, 509, 534, 542, 599, 614, 630, 669, 700, 739, 758, 770, 784, 801, 819, 839, 854, 868, 905, 910, 910, 923, 939, 951, 965, 973, 993, 1004, 1025, 1050, 1070, 1072, 1089, 1093, 1122, 1150, 1156, 1194, 1209, 1212, 1237, 1244, 1260, 1271, 1288, 1290, 1297, 1302, 1307, 1317, 1320, 1336, 1370, 1379, 1382, 1388, 1391, 1415, 1431, 1466, 1486, 1491, 1492, 1497, 1510, 1510, 1594, 1644, 1678, 1717, 3018, 3019, 3021, 3024, 3026, 3042, 3076, 3078, 3079, 3081, 3086, 3124, 3181, 3194, 3202, 3212, 3222, 3840
Zero-point energy: 843.2 kJ/mol
Entropy at 298.15 K (vibrations below 60 cm^-1 counted as 60): 651.4 J/(mol K)
Rotational constants (GHz): 0.230, 0.163, 0.112

## O/N=C\c1ccc(SC2CCCCC2)c(/C=C\OC(F)(F)F)c1, C16H18F3NO2S

Frequencies (harmonic, cm-1): 10, 17, 20, 27, 35, 51, 52, 88, 109, 135, 148, 173, 180, 213, 222, 237, 265, 299, 320, 355, 380, 399, 413, 430, 438, 439, 441, 449, 492, 511, 520, 553, 579, 610, 623, 652, 663, 725, 735, 756, 770, 787, 801, 807, 839, 841, 867, 905, 909, 912, 914, 939, 939, 946, 950, 980, 1006, 1025, 1050, 1070, 1073, 1094, 1095, 1122, 1151, 1164, 1181, 1208, 1210, 1230, 1237, 1259, 1280, 1290, 1298, 1301, 1310, 1316, 1320, 1335, 1359, 1370, 1378, 1381, 1388, 1391, 1394, 1433, 1459, 1486, 1491, 1492, 1497, 1503, 1510, 1591, 1638, 1689, 1719, 3018, 3019, 3021, 3024, 3025, 3039, 3076, 3078, 3079, 3081, 3086, 3164, 3178, 3182, 3202, 3224, 3291, 3838
Zero-point energy: 845.1 kJ/mol
Entropy at 298.15 K (vibrations below 60 cm^-1 counted as 60): 648.0 J/(mol K)
Rotational constants (GHz): 0.259, 0.161, 0.116

## COC(=O)c1ccc(N(C)C)n1/C=C/c1cc[nH]c1, C14H17N3O2

Frequencies (harmonic, cm-1): 28, 39, 49, 62, 74, 104, 110, 137, 139, 167, 172, 205, 217, 249, 262, 275, 296, 307, 361, 369, 417, 427, 431, 459, 484, 596, 619, 633, 650, 660, 704, 707, 731, 763, 780, 789, 804, 848, 864, 868, 878, 903, 932, 971, 979, 1003, 1055, 1059, 1078, 1084, 1097, 1124, 1156, 1174, 1185, 1186, 1203, 1220, 1233, 1246, 1270, 1300, 1310, 1342, 1354, 1376, 1416, 1430, 1444, 1465, 1473, 1476, 1482, 1493, 1496, 1504, 1506, 1510, 1518, 1534, 1546, 1587, 1604, 1706, 1755, 2972, 2986, 3062, 3088, 3091, 3138, 3142, 3148, 3174, 3198, 3243, 3249, 3261, 3262, 3274, 3275, 3698
Zero-point energy: 776.2 kJ/mol
Entropy at 298.15 K (vibrations below 60 cm^-1 counted as 60): 585.3 J/(mol K)
Rotational constants (GHz): 0.440, 0.259, 0.169